## Calculated geometry (isolated molecules, Å, at the energy minimum)

24
C7H13NO2S
C -2.14 -0.51 -1.72
H 0.03 1.94 1.12
H -2.73 1.70 -1.68
C -1.88 1.03 -1.68
C 0.44 -0.23 1.08
H -1.17 1.32 -2.46
C -1.17 0.75 -0.33
C -0.86 -0.63 -0.85
H 3.47 1.17 1.03
H -2.15 -1.01 -2.69
C 0.11 1.14 0.39
S 2.16 -0.63 0.99
O 2.40 -1.76 1.83
O 2.55 -0.64 -0.39
H -1.97 0.65 0.42
H 0.89 1.39 -0.33
H 3.38 0.41 2.52
N 2.88 0.68 1.69
H 0.23 -0.19 2.15
H -0.01 -0.54 -1.53
H -3.04 -0.77 -1.17
H -1.22 -1.65 1.03
C -0.39 -1.37 0.38
H 0.21 -2.26 0.20
SMILES: NS(=O)(=O)C1C[C@H]2CC[C@@H]2C1

24
C7H13NO2S
C 0.73 -1.38 0.91
C -0.49 -0.23 2.32
O 1.45 1.64 -2.47
H 0.41 1.26 0.02
H -1.51 -0.89 -0.99
C -0.79 -1.06 1.05
C 1.02 -0.56 2.19
C -1.16 -0.24 -0.18
S 0.20 0.99 -2.26
H -0.57 3.06 -2.48
H -0.95 -0.62 3.23
H -1.93 0.51 0.02
O -0.25 -0.05 -3.13
H 1.66 0.30 2.03
H -0.74 0.82 2.24
C 0.17 0.39 -0.60
C 1.19 -0.74 -0.39
H -1.46 -1.90 1.20
H 1.10 -1.44 -1.22
N -0.97 2.16 -2.25
H 1.42 -1.14 3.01
H 1.02 -2.43 0.97
H 2.21 -0.37 -0.36
H -1.73 1.92 -2.86
SMILES: NS(=O)(=O)[C@H]1C[C@@H]2CC[C@@H]2C1

45
C13H23N3O5S
C 1.84 0.22 1.99
H 1.25 -1.93 0.31
H -1.22 -1.45 -3.30
H -0.78 0.22 -2.98
O 2.57 -2.52 2.45
N 1.55 -2.05 2.94
C -0.29 -0.42 0.00
H 2.38 -0.58 -0.57
H 2.76 -0.14 1.54
C 1.94 0.30 -1.04
H -3.28 -0.79 -0.90
H 2.80 -0.17 -2.92
H 1.45 0.93 -3.04
N -3.89 0.86 1.73
C -1.05 -1.00 -1.25
H 2.09 0.65 2.97
C 0.88 -1.12 -2.92
H -2.39 0.70 -1.31
C 0.40 -1.50 0.84
O 0.92 2.90 -1.18
O 1.04 -2.41 3.98
H -0.71 2.20 -0.43
C -1.74 -0.14 0.58
C 0.88 -0.94 2.18
H -4.45 1.58 1.31
H 0.95 3.00 -2.13
H 2.68 1.09 -0.92
H 1.03 -1.34 -3.98
H 1.89 2.10 0.93
H -0.31 -2.32 1.02
H -2.02 -1.01 1.19
H -4.14 0.66 2.69
C 1.18 1.29 1.12
O -2.17 2.44 0.88
S -2.28 1.20 1.60
C -2.34 -0.27 -0.82
H 1.17 -2.03 -2.38
N 0.01 1.79 -1.02
C 0.70 0.75 -0.24
C 1.80 0.03 -2.53
C -0.59 -0.81 -2.68
H 0.34 1.73 1.66
H 0.04 -0.65 2.80
H -1.17 -2.08 -1.06
O -1.70 1.06 2.90
SMILES: NS(=O)(=O)[C@H]1C[C@H]2CCCC[C@]3(NO)CC[C@H]([N+](=O)[O-])C[C@@]213

45
C13H23N3O5S
O 2.43 0.99 -2.28
H -2.15 -0.45 -1.47
H -2.78 -0.26 0.94
H -2.68 1.99 2.00
H 2.72 -1.77 -3.83
H 0.53 -3.31 0.90
S 2.09 -0.40 -2.21
C -1.70 0.33 -0.85
H 2.16 1.44 1.47
H 2.64 -0.69 2.61
C -0.67 1.30 1.66
N 0.49 2.14 -0.31
H -0.11 -0.03 -2.65
H -1.95 2.65 0.54
C 0.33 0.95 0.54
O -4.07 2.03 -0.82
C 1.60 -0.39 2.40
H 1.26 1.96 -0.95
C -2.60 0.63 0.33
N -3.96 0.99 -0.20
H -0.27 -1.49 2.60
C 0.36 -0.53 -1.80
O 2.88 -1.30 -1.43
N 2.07 -1.01 -3.74
H 2.20 -0.29 -4.43
H 1.72 -2.13 0.40
H 0.68 -2.74 -1.69
O -4.87 0.20 0.02
H 1.15 -2.41 2.96
H 0.38 3.92 0.33
H -1.62 1.24 -1.45
O 1.01 3.22 0.50
H -0.21 2.08 2.26
C -0.08 -1.98 -1.53
H -0.97 -2.25 -2.10
H -0.80 0.43 2.30
H 1.27 0.18 3.27
C 0.76 -1.67 2.27
C -0.33 -1.63 -0.04
C -0.28 -0.11 -0.42
C 1.66 0.52 1.17
H 2.29 0.06 0.41
C 0.74 -2.24 0.86
C -2.03 1.76 1.16
H -1.31 -1.93 0.34
SMILES: NS(=O)(=O)[C@H]1C[C@H]2CCCC[C@]3(NO)CC[C@@H]([N+](=O)[O-])C[C@@]213

29
C8H16N2O2S
H 1.80 -3.16 1.12
H 0.75 -0.45 -1.29
H -1.35 -0.47 1.94
C -1.24 1.10 0.44
C 1.33 -2.23 0.80
H 0.73 -1.67 2.78
C -0.73 -0.18 1.10
C -0.07 -2.51 0.28
H 1.96 -1.82 0.00
H -1.89 -1.45 -0.17
C -0.88 0.97 -1.06
S 0.35 2.14 -1.59
C -0.83 -1.22 -0.03
N -0.37 3.60 -1.32
C 1.28 -1.23 1.95
O 1.47 2.04 -0.69
H -1.73 1.17 -1.70
N 0.62 0.02 1.60
C -0.34 -0.46 -1.26
H -0.63 -3.06 1.04
H -0.68 -0.89 -2.20
H 2.28 -1.00 2.31
H -0.04 -3.15 -0.61
H -0.80 1.98 0.91
H -0.49 4.10 -2.19
O 0.52 1.99 -3.00
H 1.18 0.53 0.92
H 0.13 4.13 -0.63
H -2.32 1.18 0.53
SMILES: NS(=O)(=O)[C@H]1C[C@H]2CCCN[C@H]2C1

29
C8H16N2O2S
C -0.05 -0.69 -0.84
H -0.39 0.35 2.32
H 0.42 -0.75 -2.82
C -0.67 0.30 0.14
H 2.05 1.84 2.65
N -0.04 -0.12 -2.18
C 0.98 -1.04 1.28
H -1.61 2.06 -1.76
H 0.97 -2.07 1.63
S 2.26 -0.33 2.28
H -3.15 1.24 -2.04
C -2.12 1.09 -1.70
N 2.25 1.26 1.85
O 1.84 -0.40 3.65
H -0.66 -1.61 -0.80
C 1.31 -0.96 -0.22
C -0.39 -0.36 1.48
H -1.14 -1.12 1.70
H -2.71 -0.30 -0.16
H -2.00 -0.83 -2.65
O 3.51 -0.90 1.86
C -2.11 0.61 -0.25
H -2.55 1.35 0.41
H -0.08 1.22 0.06
C -1.42 0.11 -2.63
H -1.39 0.51 -3.64
H 1.96 -0.11 -0.44
H 3.12 1.51 1.39
H 1.80 -1.86 -0.59
SMILES: NS(=O)(=O)[C@H]1C[C@@H]2CCCN[C@H]2C1